**Calculated geometry and vibrations (gas phase, Å, at the energy minimum)**

O=C(O)N1CCC(Cl)(Cl)C[C@@]1(O)Sc1nc2cnc(F)cc2s1, C12H10Cl2FN3O3S2

Vibrational wavenumbers, cm⁻¹: 12, 18, 38, 55, 74, 93, 99, 115, 159, 194, 210, 216, 220, 226, 242, 275, 328, 334, 341, 350, 374, 385, 410, 418, 439, 445, 453, 503, 511, 532, 555, 559, 578, 600, 613, 645, 657, 660, 682, 687, 732, 764, 764, 791, 807, 834, 861, 902, 932, 947, 949, 987, 1014, 1018, 1065, 1084, 1103, 1140, 1153, 1186, 1214, 1224, 1238, 1271, 1289, 1297, 1302, 1316, 1322, 1374, 1393, 1405, 1418, 1464, 1467, 1470, 1473, 1483, 1505, 1513, 1587, 1637, 1765, 3046, 3064, 3069, 3128, 3142, 3174, 3196, 3228, 3581, 3798
Zero-point energy: 140.4 kcal/mol
Entropy at 298.15 K (vibrations below 60 cm^-1 counted as 60): 619.7 J/(mol K)
Rotational constants (GHz): 0.323, 0.117, 0.095

33
O=C(O)N1CCC(Cl)(Cl)C[C@@]1(O)Sc1nc2cnc(F)cc2s1
C -2.698 1.799 -1.324
C 2.535 -0.886 1.795
C 2.078 -1.995 2.532
H -2.761 2.179 -0.301
C -0.304 2.449 -1.520
S 0.356 -2.034 2.483
H -5.096 -0.889 -1.467
C 0.073 0.984 -1.403
F 5.238 -3.295 3.520
C -3.289 -0.588 -1.237
H -1.317 -1.820 -1.027
C 3.908 -0.674 1.697
O -0.577 -1.216 -1.217
N -2.327 0.377 -1.305
H 4.296 0.168 1.141
Cl 0.887 3.233 -2.596
C -1.688 2.600 -2.120
O -4.520 -0.118 -1.508
H 2.707 -3.713 3.725
C 0.385 -0.563 1.525
H -1.651 2.232 -3.146
C 4.316 -2.511 2.959
O -3.098 -1.763 -0.986
H 0.245 0.621 -2.417
H -1.971 3.651 -2.135
S -1.151 0.120 1.047
C 2.987 -2.847 3.147
H -3.676 1.882 -1.779
C -0.983 0.037 -0.828
N 1.553 -0.083 1.246
Cl -0.235 3.285 0.054
H 0.990 0.864 -0.831
N 4.788 -1.486 2.277

CO[C@@]1(O[C@@H]2O[C@@]2(N)C(N)=O)C[C@H](N(C)CNN)SCN1, C10H22N6O4S

Vibrational wavenumbers, cm⁻¹: 23, 31, 41, 46, 50, 68, 91, 108, 116, 143, 160, 171, 183, 195, 214, 230, 234, 256, 277, 278, 312, 328, 334, 361, 379, 388, 426, 441, 450, 463, 476, 487, 496, 544, 550, 588, 592, 618, 633, 662, 678, 694, 701, 726, 777, 782, 793, 816, 848, 885, 908, 933, 939, 968, 1007, 1019, 1072, 1081, 1090, 1097, 1106, 1123, 1129, 1134, 1145, 1165, 1186, 1189, 1192, 1202, 1210, 1228, 1267, 1271, 1290, 1294, 1300, 1326, 1331, 1342, 1357, 1361, 1394, 1427, 1434, 1462, 1473, 1476, 1483, 1484, 1504, 1507, 1509, 1514, 1518, 1519, 1523, 1612, 1639, 1679, 1784, 2989, 2997, 3028, 3054, 3064, 3077, 3090, 3097, 3103, 3121, 3141, 3151, 3154, 3177, 3440, 3528, 3546, 3560, 3564, 3586, 3675, 3723
Zero-point energy: 226.2 kcal/mol
Entropy at 298.15 K (vibrations below 60 cm^-1 counted as 60): 658.4 J/(mol K)
Rotational constants (GHz): 0.642, 0.123, 0.116

43
CO[C@@]1(O[C@@H]2O[C@@]2(N)C(N)=O)C[C@H](N(C)CNN)SCN1
N 3.032 3.818 -2.238
C 0.231 0.201 -0.711
C 3.035 2.602 -1.465
S 2.895 -0.449 -0.385
H -1.542 -1.667 2.315
H -1.967 1.198 1.193
H -0.525 2.212 0.940
H 2.178 -0.455 1.915
H -1.080 1.853 2.585
H 3.217 3.627 -3.212
N -3.361 -3.644 3.198
H 2.023 1.860 -3.782
N 1.807 4.543 -2.177
O -5.238 -2.905 2.146
H 0.211 -0.529 -1.518
C -0.137 -0.536 0.575
C 1.943 1.096 -3.011
O -1.852 -3.319 1.011
H 0.695 -2.330 0.236
N 1.873 1.742 -1.708
N 0.763 -1.602 0.937
H 1.049 3.892 -1.990
H 3.976 2.080 -1.679
C -0.982 1.455 1.580
H -4.533 -2.981 -0.361
H 2.801 0.418 -3.098
H 1.872 5.178 -1.394
H -0.519 0.963 -0.925
C 2.133 -1.180 1.107
H -3.916 -4.077 3.914
O -0.160 0.301 1.696
O -1.413 -1.093 0.323
H 1.633 1.461 0.303
H -3.223 -2.075 -0.896
C -3.145 -2.586 1.046
N -3.832 -2.297 -0.127
H 2.745 -2.039 1.367
H 1.034 0.533 -3.204
C -4.036 -3.061 2.175
C -1.871 -1.936 1.320
H -2.437 -3.995 3.014
H 3.023 2.864 -0.406
C 1.599 0.859 -0.607

CP(C)c1ccc(-c2ccccc2)cc1, C14H15P

Vibrational wavenumbers, cm⁻¹: 26, 48, 71, 86, 122, 167, 198, 204, 228, 244, 266, 319, 358, 406, 411, 415, 461, 510, 560, 625, 645, 660, 693, 710, 723, 737, 773, 776, 825, 848, 860, 860, 889, 916, 935, 968, 976, 990, 992, 1006, 1014, 1025, 1040, 1060, 1101, 1124, 1131, 1173, 1199, 1208, 1285, 1309, 1315, 1317, 1327, 1338, 1357, 1419, 1465, 1467, 1477, 1479, 1481, 1520, 1547, 1593, 1629, 1645, 1654, 3028, 3031, 3115, 3116, 3129, 3130, 3168, 3173, 3178, 3181, 3187, 3189, 3192, 3198, 3208
Zero-point energy: 155.0 kcal/mol
Entropy at 298.15 K (vibrations below 60 cm^-1 counted as 60): 497.5 J/(mol K)
Rotational constants (GHz): 1.894, 0.216, 0.206

30
CP(C)c1ccc(-c2ccccc2)cc1
C -0.912 -1.206 0.260
C -3.626 -1.947 1.824
H -4.279 -2.547 2.458
C 2.989 2.605 -3.268
C 1.011 1.341 -2.722
H 1.513 1.990 -4.701
C 0.307 1.203 0.888
H -0.674 1.022 2.787
C -1.326 -3.056 2.957
C 2.555 1.959 -0.987
H -3.354 -2.537 0.948
H -1.368 -2.152 -0.002
P -2.168 -1.427 2.814
H 4.275 3.070 -1.613
C 1.371 1.322 -1.372
H -1.923 -3.709 3.593
C 1.812 1.977 -3.662
C -1.130 -0.647 1.523
H 0.063 -1.031 -1.638
H 0.086 0.873 -3.032
H -1.186 -3.536 1.988
C 3.358 2.593 -1.927
H 3.614 3.097 -4.000
C 0.518 0.645 -0.374
C -0.106 -0.571 -0.673
H 2.858 1.934 0.051
H -0.354 -2.918 3.428
H 0.761 2.154 1.132
H -4.181 -1.067 1.502
C -0.508 0.567 1.819

CNC(=O)[C@@H](N)c1ccc(C#N)cc1, C10H11N3O

Vibrational wavenumbers, cm⁻¹: 20, 37, 41, 70, 111, 136, 169, 224, 244, 252, 300, 345, 356, 408, 445, 460, 543, 553, 563, 609, 648, 664, 692, 734, 792, 836, 858, 866, 883, 945, 982, 996, 1040, 1095, 1106, 1133, 1155, 1170, 1190, 1200, 1220, 1230, 1286, 1318, 1334, 1350, 1380, 1443, 1452, 1499, 1519, 1545, 1578, 1612, 1656, 1661, 1750, 2280, 3037, 3047, 3121, 3160, 3197, 3199, 3212, 3213, 3501, 3585, 3615
Zero-point energy: 125.6 kcal/mol
Entropy at 298.15 K (vibrations below 60 cm^-1 counted as 60): 487.7 J/(mol K)
Rotational constants (GHz): 1.487, 0.344, 0.333

25
CNC(=O)[C@@H](N)c1ccc(C#N)cc1
H 1.453 -1.582 -1.904
H -0.881 3.216 -3.063
O -2.373 0.388 -1.068
C 0.130 -0.834 0.215
H -2.321 2.546 -2.270
H 0.383 1.329 -2.223
C -0.322 -0.839 -1.229
H -1.104 -1.490 3.311
C -1.211 0.394 -1.437
C -0.406 -1.192 2.543
N 1.580 -0.725 5.395
H 0.503 -0.997 -3.085
H -1.771 -1.525 0.925
H -0.989 -1.693 -1.371
H -1.089 3.365 -1.307
C 1.267 -0.748 4.280
N -0.595 1.443 -2.013
C 0.879 -0.775 2.899
H 2.776 -0.060 2.197
H 2.105 -0.096 -0.183
C -0.773 -1.220 1.207
N 0.819 -0.829 -2.139
C 1.786 -0.385 1.914
C 1.407 -0.412 0.578
C -1.254 2.720 -2.171